## Reaction energies (calculated, gas phase, 298.15 K, machine-learned potential, ±0.9 kcal/mol)

reaction: type, reaction enthalpy (kcal/mol), Gibbs energy of reaction (kcal/mol), log10 K
- C=Cc1cc(C=C)nc(S(C)(=O)=O)c1 + nitric acid (O[N+](=O)[O-]) ⇌ C=Cc1cc(S(C)(=O)=O)nc(C=C)c1[N+](=O)[O-] + water (O): nitration of the aromatic ring with nitric acid, -21.9, -20.8, 15.3
- C=Cc1cc(CN)nc(C(=O)O)c1 + 1,3-butadiene (C=CC=C) ⇌ NCc1cc(C2CC=CCC2)cc(C(=O)O)n1: Diels-Alder reaction with 1,3-butadiene, -38.3, -23.3, 17.1
- C=Cc1cc(CO)cc(S(C)(=O)=O)n1 + chlorine (ClCl) ⇌ C=Cc1cc(CO)c(Cl)c(S(C)(=O)=O)n1 + hydrogen chloride (Cl): chlorination of the aromatic ring, -25.0, -23.9, 17.5